## Bond dissociation enthalpy by substituent (computed, gas phase, 298.15 K, machine-learned potential, ±2 kJ/mol)

{"substituent": "ethyl", "molecule": "CCCCCCCCN", "product": "[CH2]CCCCC + [CH2]CN", "bond_dissociation_enthalpy_kj_per_mol": 370}
{"substituent": "cyclopropyl", "molecule": "NCCCCCCC1CC1", "product": "[CH2]CN + [CH2]CCCC1CC1", "bond_dissociation_enthalpy_kj_per_mol": 370}
{"substituent": "carboxy", "molecule": "NCCCCCCC(=O)O", "product": "[CH2]CN + [CH2]CCCC(=O)O", "bond_dissociation_enthalpy_kj_per_mol": 370}
{"substituent": "methoxycarbonyl", "molecule": "COC(=O)CCCCCCN", "product": "[CH2]CCCC(=O)OC + [CH2]CN", "bond_dissociation_enthalpy_kj_per_mol": 371}
{"substituent": "phenyl", "molecule": "NCCCCCCc1ccccc1", "product": "[CH2]CN + [CH2]CCCc1ccccc1", "bond_dissociation_enthalpy_kj_per_mol": 371}
{"substituent": "dimethylamino", "molecule": "CN(C)CCCCCCN", "product": "[CH2]CCCN(C)C + [CH2]CN", "bond_dissociation_enthalpy_kj_per_mol": 371}
{"substituent": "acetyl", "molecule": "CC(=O)CCCCCCN", "product": "[CH2]CCCC(C)=O + [CH2]CN", "bond_dissociation_enthalpy_kj_per_mol": 371}
{"substituent": "fluoro", "molecule": "NCCCCCCF", "product": "[CH2]CN + [CH2]CCCF", "bond_dissociation_enthalpy_kj_per_mol": 371}
{"substituent": "isopropyl", "molecule": "CC(C)CCCCCCN", "product": "[CH2]CCCC(C)C + [CH2]CN", "bond_dissociation_enthalpy_kj_per_mol": 371}
{"substituent": "carbamoyl", "molecule": "NCCCCCCC(N)=O", "product": "[CH2]CN + [CH2]CCCC(N)=O", "bond_dissociation_enthalpy_kj_per_mol": 371}
{"substituent": "hydroxymethyl", "molecule": "NCCCCCCCO", "product": "[CH2]CN + [CH2]CCCCO", "bond_dissociation_enthalpy_kj_per_mol": 372}
{"substituent": "chloro", "molecule": "NCCCCCCCl", "product": "[CH2]CN + [CH2]CCCCl", "bond_dissociation_enthalpy_kj_per_mol": 372}
{"substituent": "tert-butyl", "molecule": "CC(C)(C)CCCCCCN", "product": "[CH2]CCCC(C)(C)C + [CH2]CN", "bond_dissociation_enthalpy_kj_per_mol": 372}
{"substituent": "cyano", "molecule": "N#CCCCCCCN", "product": "[CH2]CCCC#N + [CH2]CN", "bond_dissociation_enthalpy_kj_per_mol": 372}
{"substituent": "mercapto", "molecule": "NCCCCCCS", "product": "[CH2]CN + [CH2]CCCS", "bond_dissociation_enthalpy_kj_per_mol": 372}
{"substituent": "vinyl", "molecule": "C=CCCCCCCN", "product": "[CH2]CCCC=C + [CH2]CN", "bond_dissociation_enthalpy_kj_per_mol": 372}
{"substituent": "aminomethyl", "molecule": "NCCCCCCCN", "product": "[CH2]CN + [CH2]CCCCN", "bond_dissociation_enthalpy_kj_per_mol": 372}
{"substituent": "methyl", "molecule": "CCCCCCCN", "product": "[CH2]CCCC + [CH2]CN", "bond_dissociation_enthalpy_kj_per_mol": 372}
{"substituent": "bromo", "molecule": "NCCCCCCBr", "product": "[CH2]CN + [CH2]CCCBr", "bond_dissociation_enthalpy_kj_per_mol": 372}
{"substituent": "methoxy", "molecule": "COCCCCCCN", "product": "[CH2]CCCOC + [CH2]CN", "bond_dissociation_enthalpy_kj_per_mol": 372}
{"substituent": "methylthio", "molecule": "CSCCCCCCN", "product": "[CH2]CCCSC + [CH2]CN", "bond_dissociation_enthalpy_kj_per_mol": 373}
{"substituent": "trifluoromethyl", "molecule": "NCCCCCCC(F)(F)F", "product": "[CH2]CN + [CH2]CCCC(F)(F)F", "bond_dissociation_enthalpy_kj_per_mol": 373}
{"substituent": "ethynyl", "molecule": "C#CCCCCCCN", "product": "C#CCCC[CH2] + [CH2]CN", "bond_dissociation_enthalpy_kj_per_mol": 373}
{"substituent": "acetoxy", "molecule": "CC(=O)OCCCCCCN", "product": "[CH2]CCCOC(C)=O + [CH2]CN", "bond_dissociation_enthalpy_kj_per_mol": 373}
{"substituent": "amino", "molecule": "NCCCCCCN", "product": "[CH2]CN + [CH2]CCCN", "bond_dissociation_enthalpy_kj_per_mol": 373}
{"substituent": "formyl", "molecule": "NCCCCCCC=O", "product": "[CH2]CN + [CH2]CCCC=O", "bond_dissociation_enthalpy_kj_per_mol": 373}
{"substituent": "nitro", "molecule": "NCCCCCC[N+](=O)[O-]", "product": "[CH2]CN + [CH2]CCC[N+](=O)[O-]", "bond_dissociation_enthalpy_kj_per_mol": 373}
{"substituent": "methylsulfonyl", "molecule": "CS(=O)(=O)CCCCCCN", "product": "[CH2]CCCS(C)(=O)=O + [CH2]CN", "bond_dissociation_enthalpy_kj_per_mol": 373}
{"substituent": "benzyl", "molecule": "NCCCCCCCc1ccccc1", "product": "[CH2]CN + [CH2]CCCCc1ccccc1", "bond_dissociation_enthalpy_kj_per_mol": 373}
{"substituent": "acetamido", "molecule": "CC(=O)NCCCCCCN", "product": "[CH2]CCCNC(C)=O + [CH2]CN", "bond_dissociation_enthalpy_kj_per_mol": 382}
{"substituent": "hydroxy", "molecule": "NCCCCCCO", "product": "[CH2]CN + [CH2]CCCO", "bond_dissociation_enthalpy_kj_per_mol": 383}